## Enthalpies of homolysis, computed (isolated molecules, 298.15 K, ±0.5 kcal/mol)

### CC(=O)OCCCS

| bond | radicals formed | enthalpy of homolysis (kcal/mol) |
| --- | --- | --- |
| C-O | C[C]=O (acetyl radical) + [O]CCCS | 99.6 |
| C-H | CC(=O)OC[CH]CS + [H] (hydrogen atom) | 99.0 |
| C-H | [CH2]C(=O)OCCCS + [H] (hydrogen atom) | 98.7 |
| C-H | CC(=O)O[CH]CCS + [H] (hydrogen atom) | 98.1 |
| C-H | CC(=O)OCC[CH]S + [H] (hydrogen atom) | 94.4 |
| C-C | [CH3] (methyl radical) + O=[C]OCCCS | 94.0 |
| C-O | CC([O])=O + [CH2]CCS | 89.2 |
| C-C | [CH2]OC(C)=O + [CH2]CS | 88.7 |
| S-H | CC(=O)OCCC[S] + [H] (hydrogen atom) | 86.9 |
| C-C | [CH2]COC(C)=O + [CH2]S | 84.5 |
| C-S | [CH2]CCOC(C)=O + [SH] (sulfanyl radical) | 75.0 |

### CC(=O)OCCC[N+](=O)[O-]

| bond | radicals formed | enthalpy of homolysis (kcal/mol) |
| --- | --- | --- |
| C-H | CC(=O)OC[CH]C[N+](=O)[O-] + [H] (hydrogen atom) | 101.1 |
| C-O | C[C]=O (acetyl radical) + [O]CCC[N+](=O)[O-] | 100.3 |
| C-H | [CH2]C(=O)OCCC[N+](=O)[O-] + [H] (hydrogen atom) | 99.1 |
| C-H | CC(=O)O[CH]CC[N+](=O)[O-] + [H] (hydrogen atom) | 98.7 |
| C-H | CC(=O)OCC[CH][N+](=O)[O-] + [H] (hydrogen atom) | 96.9 |
| C-C | [CH3] (methyl radical) + O=[C]OCCC[N+](=O)[O-] | 95.4 |
| C-C | [CH2]COC(C)=O + [CH2][N+](=O)[O-] | 92.2 |
| C-C | [CH2]OC(C)=O + [CH2]C[N+](=O)[O-] | 91.3 |
| C-O | CC([O])=O + [CH2]CC[N+](=O)[O-] | 89.8 |
| C-N | [CH2]CCOC(C)=O + O=[N+][O-] | 62.7 |

### CC(=O)OCCC[Si](C)(C)C

| bond | radicals formed | enthalpy of homolysis (kcal/mol) |
| --- | --- | --- |
| C-H | [CH2][Si](C)(C)CCCOC(C)=O + [H] (hydrogen atom) | 101.4 |
| C-O | C[C]=O (acetyl radical) + C[Si](C)(C)CCC[O] | 100.0 |
| C-H | [CH2]C(=O)OCCC[Si](C)(C)C + [H] (hydrogen atom) | 98.5 |
| C-H | CC(=O)O[CH]CC[Si](C)(C)C + [H] (hydrogen atom) | 98.3 |
| C-H | CC(=O)OCC[CH][Si](C)(C)C + [H] (hydrogen atom) | 97.6 |
| C-H | CC(=O)OC[CH]C[Si](C)(C)C + [H] (hydrogen atom) | 96.9 |
| C-C | [CH3] (methyl radical) + C[Si](C)(C)CCCO[C]=O | 93.9 |
| C-Si | CC(=O)OCCC[Si](C)C + [CH3] (methyl radical) | 93.0 |
| C-Si | [CH2]CCOC(C)=O + C[Si](C)C | 90.4 |
| C-O | CC([O])=O + [CH2]CC[Si](C)(C)C | 89.8 |
| C-C | [CH2]COC(C)=O + [CH2][Si](C)(C)C | 87.8 |
| C-C | [CH2]OC(C)=O + [CH2]C[Si](C)(C)C | 87.1 |

### CC(C)(C)CCCC(=O)O

| bond | radicals formed | enthalpy of homolysis (kcal/mol) |
| --- | --- | --- |
| C-O | CC(C)(C)CCC[C]=O + [OH] (hydroxyl radical) | 109.4 |
| O-H | CC(C)(C)CCCC([O])=O + [H] (hydrogen atom) | 109.4 |
| C-H | [CH2]C(C)(C)CCCC(=O)O + [H] (hydrogen atom) | 101.8 |
| C-H | CC(C)(C)[CH]CCC(=O)O + [H] (hydrogen atom) | 99.3 |
| C-H | CC(C)(C)C[CH]CC(=O)O + [H] (hydrogen atom) | 99.0 |
| C-H | CC(C)(C)CC[CH]C(=O)O + [H] (hydrogen atom) | 93.9 |
| C-C | [CH2]CCC(C)(C)C + O=[C]O | 93.4 |
| C-C | [CH2]C(C)(C)C + [CH2]CC(=O)O | 89.2 |
| C-C | [CH3] (methyl radical) + C[C](C)CCCC(=O)O | 86.9 |
| C-C | C[C](C)C (tert-butyl radical) + [CH2]CCC(=O)O | 86.1 |
| C-C | [CH2]CC(C)(C)C + [CH2]C(=O)O | 85.6 |

### CC(C)(C)CCCC(C)(C)C

| bond | radicals formed | enthalpy of homolysis (kcal/mol) |
| --- | --- | --- |
| C-H | [CH2]C(C)(C)CCCC(C)(C)C + [H] (hydrogen atom) | 102.5 |
| C-H | CC(C)(C)[CH]CCC(C)(C)C + [H] (hydrogen atom) | 99.4 |
| C-H | CC(C)(C)C[CH]CC(C)(C)C + [H] (hydrogen atom) | 97.4 |
| C-C | [CH2]C(C)(C)C + [CH2]CC(C)(C)C | 88.1 |
| C-C | [CH3] (methyl radical) + C[C](C)CCCC(C)(C)C | 86.8 |
| C-C | C[C](C)C (tert-butyl radical) + [CH2]CCC(C)(C)C | 85.9 |

### CC(C)(C)CCCC(N)=O

| bond | radicals formed | enthalpy of homolysis (kcal/mol) |
| --- | --- | --- |
| N-H | CC(C)(C)CCCC([NH])=O + [H] (hydrogen atom) | 111.9 |
| C-H | [CH2]C(C)(C)CCCC(N)=O + [H] (hydrogen atom) | 101.8 |
| C-H | CC(C)(C)[CH]CCC(N)=O + [H] (hydrogen atom) | 99.2 |
| C-N | CC(C)(C)CCC[C]=O + [NH2] (amino radical) | 98.5 |
| C-H | CC(C)(C)C[CH]CC(N)=O + [H] (hydrogen atom) | 98.2 |
| C-H | CC(C)(C)CC[CH]C(N)=O + [H] (hydrogen atom) | 94.2 |
| C-C | [CH2]C(C)(C)C + [CH2]CC(N)=O | 89.3 |
| C-C | [CH2]CCC(C)(C)C + N[C]=O | 87.7 |
| C-C | [CH3] (methyl radical) + C[C](C)CCCC(N)=O | 86.8 |
| C-C | C[C](C)C (tert-butyl radical) + [CH2]CCC(N)=O | 86.2 |
| C-C | [CH2]CC(C)(C)C + [CH2]C(N)=O | 85.8 |

### CC(C)(C)CCCC=O

| bond | radicals formed | enthalpy of homolysis (kcal/mol) |
| --- | --- | --- |
| C-H | [CH2]C(C)(C)CCCC=O + [H] (hydrogen atom) | 101.8 |
| C-H | CC(C)(C)[CH]CCC=O + [H] (hydrogen atom) | 99.3 |
| C-H | CC(C)(C)C[CH]CC=O + [H] (hydrogen atom) | 98.6 |
| C-H | CC(C)(C)CC[CH]C=O + [H] (hydrogen atom) | 90.4 |
| C-H | CC(C)(C)CCC[C]=O + [H] (hydrogen atom) | 89.1 |
| C-C | [CH2]C(C)(C)C + [CH2]CC=O | 88.7 |
| C-C | [CH3] (methyl radical) + C[C](C)CCCC=O | 86.9 |
| C-C | C[C](C)C (tert-butyl radical) + [CH2]CCC=O | 85.9 |
| C-C | [CH2]CCC(C)(C)C + [CH]=O (formyl radical) | 83.9 |
| C-C | [CH2]CC(C)(C)C + [CH2]C=O | 82.1 |

### CC(C)(C)CCCCC#N

| bond | radicals formed | enthalpy of homolysis (kcal/mol) |
| --- | --- | --- |
| C-C | [CH2]CCCC(C)(C)C + [C]#N | 121.6 |
| C-H | [CH2]C(C)(C)CCCCC#N + [H] (hydrogen atom) | 102.4 |
| C-H | CC(C)(C)CC[CH]CC#N + [H] (hydrogen atom) | 100.1 |
| C-H | CC(C)(C)[CH]CCCC#N + [H] (hydrogen atom) | 99.0 |
| C-H | CC(C)(C)C[CH]CCC#N + [H] (hydrogen atom) | 98.1 |
| C-H | CC(C)(C)CCC[CH]C#N + [H] (hydrogen atom) | 92.6 |
| C-C | [CH2]CC(C)(C)C + [CH2]CC#N | 90.2 |
| C-C | [CH2]C(C)(C)C + [CH2]CCC#N | 89.4 |
| C-C | [CH3] (methyl radical) + C[C](C)CCCCC#N | 87.0 |
| C-C | C[C](C)C (tert-butyl radical) + [CH2]CCCC#N | 85.8 |
| C-C | [CH2]CCC(C)(C)C + [CH2]C#N | 83.8 |